## Reaction thermochemistry (computed, gas phase, 298.15 K, ±3 kJ/mol)

reaction,type,reaction enthalpy (kJ/mol)
CC(C)CCC(C)C#N + chlorine (ClCl) ⇌ CC(C#N)CCC(C)CCl + hydrogen chloride (Cl),chlorination of a saturated carbon,-122.3
CC(C)CCC(C)C#N + water (O) ⇌ CC(C)CCC(C)C(N)=O,addition of water to the C≡N bond,-70.0
CC(C)CCC(C)C#N + chlorine (ClCl) ⇌ CC(C)CC(Cl)C(C)C#N + hydrogen chloride (Cl),chlorination of a saturated carbon,-124.8
CC(C)CCC(C)C#N + methane (C) ⇌ ethane (CC) + CC(C)CCCC#N,exchange of groups with methane,16.3
CC(C)CCC(C)CO ⇌ CC(C)CCC(C)C=O + hydrogen ([H][H]),loss of hydrogen from the alcohol,68.2
CC(C)CCC(C)CO + methane (C) ⇌ ethane (CC) + CC(C)CCCCO,exchange of groups with methane,15.8
CC(C)CCC(C)CO ⇌ C=C(C)CCC(C)C + water (O),loss of water,22.9
CC(C)CCC(C)CO + chlorine (ClCl) ⇌ CC(C)CCC(C)(Cl)CO + hydrogen chloride (Cl),chlorination of a saturated carbon,-147.1